Proton affinities, computed (gas phase, 298.15 K, ±0.03 eV)

**Cc1ccc(C2C=C2c2ccc(C#N)cc2)cc1**

| ion formed | atom | proton affinity (eV) |
| --- | --- | --- |
| Cc1ccc(C2C=C2c2ccc(C#[NH+])cc2)cc1 | N | 8.544 |

**CC(=O)C1CCN(C)C(=O)C1**

| ion formed | atom | proton affinity (eV) |
| --- | --- | --- |
| CC(=O)C1CCN(C)C(=[OH+])C1 | O | 9.707 |
| CC(=[OH+])C1CCN(C)C(=O)C1 | O | 8.467 |